Electron affinities of radicals, computed (gas phase, 298.15 K, from a machine-learned potential, ±0.5 kcal/mol):

| radical | anion | electron affinity (kcal/mol) |
| --- | --- | --- |
| [CH2]S(=O)c1ccc(O)s1 | [CH2-]S(=O)c1ccc(O)s1 | 51.1 |
| CS(=O)c1ccc([O])s1 | CS(=O)c1ccc([O-])s1 | 62.1 |
| CSc1ccc(B([O])O)s1 | CSc1ccc(B([O-])O)s1 | 82.5 |